# Vibrations, computed (gas phase, harmonic)

## O=C=CCc1ccco1, C7H6O2

Harmonic vibrations (cm^-1): 36, 48, 149, 188, 313, 357, 522, 537, 606, 610, 670, 741, 753, 819, 877, 880, 902, 955, 1020, 1033, 1105, 1137, 1179, 1207, 1249, 1289, 1330, 1419, 1436, 1475, 1552, 1643, 2188, 3053, 3101, 3218, 3257, 3268, 3294
Zero-point energy: 70.6 kcal/mol
Entropy at 298.15 K (vibrations below 60 cm^-1 counted as 60): 375.8 J/(mol K)
Rotational constants (GHz): 4.857, 0.867, 0.769

## C/[N+]([O-])=C/Oc1ccccc1, C8H9NO2

Harmonic vibrations (cm^-1): 39, 83, 96, 178, 213, 282, 305, 360, 418, 479, 499, 539, 600, 620, 673, 696, 721, 761, 805, 828, 902, 974, 996, 1003, 1020, 1044, 1074, 1100, 1148, 1170, 1174, 1197, 1244, 1291, 1330, 1353, 1426, 1451, 1475, 1493, 1505, 1530, 1644, 1652, 1657, 3071, 3169, 3173, 3186, 3194, 3205, 3212, 3216, 3255
Zero-point energy: 99.7 kcal/mol
Entropy at 298.15 K (vibrations below 60 cm^-1 counted as 60): 408.2 J/(mol K)
Rotational constants (GHz): 2.772, 0.692, 0.621